## Vibrations, calculated (gas phase, harmonic)

### COCCC(=O)C(=O)C[S@@](C)=O, C7H12O4S

Harmonic vibrations (cm^-1): 37, 44, 59, 80, 92, 115, 137, 182, 215, 227, 251, 265, 291, 322, 360, 399, 413, 505, 526, 553, 672, 702, 723, 822, 861, 888, 933, 959, 996, 1030, 1055, 1100, 1117, 1150, 1162, 1187, 1203, 1213, 1251, 1270, 1307, 1334, 1370, 1412, 1444, 1457, 1473, 1478, 1484, 1499, 1511, 1531, 1754, 1765, 3001, 3009, 3045, 3047, 3072, 3081, 3087, 3143, 3152, 3153, 3160, 3160
Zero-point energy: 498.2 kJ/mol
Entropy at 298.15 K (vibrations below 60 cm^-1 counted as 60): 499.6 J/(mol K)
Rotational constants (GHz): 1.057, 0.650, 0.526

### COCCC(=O)C(=O)C[SiH3], C6H12O3Si

Harmonic vibrations (cm^-1): 38, 59, 72, 95, 116, 147, 182, 208, 236, 255, 292, 372, 407, 498, 506, 529, 561, 606, 716, 726, 820, 858, 887, 932, 946, 967, 971, 1030, 1049, 1095, 1154, 1165, 1169, 1188, 1208, 1249, 1272, 1310, 1369, 1412, 1432, 1475, 1480, 1501, 1511, 1531, 1754, 1762, 2256, 2267, 2272, 2993, 3003, 3038, 3062, 3063, 3085, 3134, 3147, 3152
Zero-point energy: 452.1 kJ/mol
Entropy at 298.15 K (vibrations below 60 cm^-1 counted as 60): 461.4 J/(mol K)
Rotational constants (GHz): 1.215, 1.009, 0.732